Reaction enthalpies from bond strengths, computed (gas phase, 298.15 K, bond dissociation enthalpies in kcal/mol, machine-learned potential, ±0.5 kcal/mol)

NC(CB(O)O)[N+](=O)[O-] + Cl -> NC(C(Cl)B(O)O)[N+](=O)[O-] + [H][H]: ΔH 18.1 kcal/mol
  broken: C-H in NC(CB(O)O)[N+](=O)[O-] 98.7, Cl-H in Cl 103.0
  formed: C-Cl in NC(C(Cl)B(O)O)[N+](=O)[O-] 79.5, H-H in [H][H] 104.1